Electron affinities of radicals (calculated, isolated molecules, 298.15 K, machine-learned potential, ±2 kJ/mol)

radical                          anion                             electron affinity (kJ/mol)
[NH]C(=O)c1ccc(C(F)(F)F)o1       [NH-]C(=O)c1ccc(C(F)(F)F)o1       328
[NH]C(=O)c1ccc(N)o1              [NH-]C(=O)c1ccc(N)o1              276
[NH]c1ccc(C(N)=O)o1              [NH-]c1ccc(C(N)=O)o1              190
[NH]C(=O)c1ccc(N[N+](=O)[O-])o1  [NH-]C(=O)c1ccc(N[N+](=O)[O-])o1  325